# Bonds broken and formed, calculated (isolated molecules, 298.15 K, bond dissociation enthalpies in kJ/mol, ±3 kJ/mol)

C=CCC(=O)C=C(O)c1ccc(F)cc1 + O (water) -> C=CCC(=O)O + C=C(O)c1ccc(F)cc1
Broken: C-C in C=CCC(=O)C=C(O)c1ccc(F)cc1 460.7, O-H in O (water) 496.4
Formed: C-O in C=CCC(=O)O 456.6, C-H in C=C(O)c1ccc(F)cc1 475.8
ΔH = 957.1 - 932.4 = 24.7 kJ/mol

COCC(Nc1ccc([N+](=O)[O-])cc1)C(=O)O + Br (hydrogen bromide) -> COCBr + O=C(O)CNc1ccc([N+](=O)[O-])cc1
Broken: C-C in COCC(Nc1ccc([N+](=O)[O-])cc1)C(=O)O 279.2, Br-H in Br (hydrogen bromide) 364.7
Formed: C-Br in COCBr 290.0, C-H in O=C(O)CNc1ccc([N+](=O)[O-])cc1 335.3
ΔH = 643.9 - 625.3 = 18.6 kJ/mol